Calculated conformers (gas phase, atoms numbered as in the SMILES, hydrogens last, ±0.4 kJ/mol):

**c1cnn(C[C@@]23CCCC[C@H]2CCC3)c1**

conformer,shape,ΔE (kJ/mol)
1,N3-N4-C5-C6 -86°; N4-C5-C6-C7 63°; C5 on C6 axial; C14 on C6 equatorial; C12 on C11 equatorial,0.0
2,N3-N4-C5-C6 100°; N4-C5-C6-C7 -176°; C5 on C6 axial; C14 on C6 equatorial; C12 on C11 equatorial,8.1
3,N3-N4-C5-C6 93°; N4-C5-C6-C7 164°; C5 on C6 axial; C14 on C6 equatorial; C12 on C11 equatorial,9.3
4,N3-N4-C5-C6 84°; N4-C5-C6-C7 -42°; C5 on C6 axial; C14 on C6 equatorial; C12 on C11 equatorial,15.8
5,N3-N4-C5-C6 88°; N4-C5-C6-C7 -53°; C5 on C6 axial; C14 on C6 equatorial; C12 on C11 equatorial,16.1

**c1cnn(CC[C@@H]2CC[C@@H]3CCC[C@@H]4CCCC[C@]43C2)c1**

conformer,shape,ΔE (kJ/mol)
1,N3-N4-C5-C6 -58°; N4-C5-C6-C7 -66°; C5-C6-C7-C8 -160°; C6 on C7 equatorial; C11 on C10 axial; C18 on C19 axial; C14 on C19 equatorial; C9 on C10 equatorial; C15 on C14 equatorial; C18 on C19 equatorial; C20 on C19 axial; C13 on C14 equatorial; C20 on C19 axial; C10 on C19 equatorial,0.0
2,N3-N4-C5-C6 112°; N4-C5-C6-C7 -67°; C5-C6-C7-C8 -162°; C6 on C7 equatorial; C11 on C10 axial; C18 on C19 axial; C14 on C19 equatorial; C9 on C10 equatorial; C15 on C14 equatorial; C18 on C19 equatorial; C20 on C19 axial; C13 on C14 equatorial; C20 on C19 axial; C10 on C19 equatorial,0.1
3,N3-N4-C5-C6 59°; N4-C5-C6-C7 62°; C5-C6-C7-C8 50°; C6 on C7 equatorial; C11 on C10 axial; C18 on C19 axial; C14 on C19 equatorial; C9 on C10 equatorial; C15 on C14 equatorial; C18 on C19 equatorial; C20 on C19 axial; C13 on C14 equatorial; C20 on C19 axial; C10 on C19 equatorial,2.4
4,N3-N4-C5-C6 79°; N4-C5-C6-C7 180°; C5-C6-C7-C8 -170°; C6 on C7 equatorial; C11 on C10 axial; C18 on C19 axial; C14 on C19 equatorial; C9 on C10 equatorial; C15 on C14 equatorial; C18 on C19 equatorial; C20 on C19 axial; C13 on C14 equatorial; C20 on C19 axial; C10 on C19 equatorial,6.1
5,N3-N4-C5-C6 79°; N4-C5-C6-C7 176°; C5-C6-C7-C8 -172°; C6 on C7 equatorial; C11 on C10 axial; C18 on C19 axial; C14 on C19 equatorial; C9 on C10 equatorial; C15 on C14 equatorial; C18 on C19 equatorial; C20 on C19 axial; C13 on C14 equatorial; C20 on C19 axial; C10 on C19 equatorial,6.1

**c1cnn(CC[C@@H]2CC[C@@H]3CCC[C@H]4CCCC[C@@]43C2)c1**

conformer,shape,ΔE (kJ/mol)
1,N3-N4-C5-C6 63°; N4-C5-C6-C7 56°; C5-C6-C7-C8 -175°,0.0
2,N3-N4-C5-C6 97°; N4-C5-C6-C7 -56°; C5-C6-C7-C8 -64°,3.0
3,N3-N4-C5-C6 114°; N4-C5-C6-C7 -72°; C5-C6-C7-C8 -170°,4.2
4,N3-N4-C5-C6 -69°; N4-C5-C6-C7 178°; C5-C6-C7-C8 -175°,5.7
5,N3-N4-C5-C6 -58°; N4-C5-C6-C7 -64°; C5-C6-C7-C8 71°,7.2

**c1cnn(CC[C@@H]2CC[C@@H]3CCC[C@H]4CCCC[C@]43C2)c1**

conformer,shape,ΔE (kJ/mol)
1,N3-N4-C5-C6 66°; N4-C5-C6-C7 56°; C5-C6-C7-C8 -172°; C6 on C7 equatorial; C11 on C10 axial; C18 on C19 axial; C14 on C19 equatorial; C9 on C10 equatorial; C15 on C14 axial; C18 on C19 equatorial; C20 on C19 axial; C13 on C14 equatorial; C20 on C19 equatorial; C10 on C19 axial,0.0
2,N3-N4-C5-C6 65°; N4-C5-C6-C7 61°; C5-C6-C7-C8 -84°; C6 on C7 equatorial; C11 on C10 axial; C18 on C19 axial; C14 on C19 equatorial; C9 on C10 equatorial; C15 on C14 axial; C18 on C19 equatorial; C20 on C19 axial; C13 on C14 equatorial; C20 on C19 equatorial; C10 on C19 axial,5.7
3,N3-N4-C5-C6 77°; N4-C5-C6-C7 -174°; C5-C6-C7-C8 -61°; C6 on C7 equatorial; C11 on C10 axial; C18 on C19 axial; C14 on C19 equatorial; C9 on C10 equatorial; C15 on C14 axial; C18 on C19 equatorial; C20 on C19 axial; C13 on C14 equatorial; C20 on C19 equatorial; C10 on C19 axial,6.1
4,N3-N4-C5-C6 75°; N4-C5-C6-C7 -178°; C5-C6-C7-C8 63°; C6 on C7 equatorial; C11 on C10 axial; C18 on C19 axial; C14 on C19 equatorial; C9 on C10 equatorial; C15 on C14 axial; C18 on C19 equatorial; C20 on C19 axial; C13 on C14 equatorial; C20 on C19 equatorial; C10 on C19 axial,10.5
5,N3-N4-C5-C6 -69°; N4-C5-C6-C7 -179°; C5-C6-C7-C8 65°; C6 on C7 equatorial; C11 on C10 axial; C18 on C19 axial; C14 on C19 equatorial; C9 on C10 equatorial; C15 on C14 axial; C18 on C19 equatorial; C20 on C19 axial; C13 on C14 equatorial; C20 on C19 equatorial; C10 on C19 axial,10.7